Computed positions (Å), relaxed molecules. Atoms in the order of the SMILES, hydrogens last

{"atoms": ["C", "S", "C", "C", "O", "C", "O", "C", "O", "O", "H", "H", "H", "H", "H", "H", "H", "H", "H", "H"],
 "positions": [[0.916, -2.745, -1.569], [0.669, -1.029, -2.051], [-0.27, -0.443, -0.617], [-0.031, 1.047, -0.454], [1.347, 1.329, -0.212], [-0.8, 1.637, 0.726], [-2.171, 1.577, 0.463], [-0.498, 0.923, 2.04], [-1.387, 0.535, 2.753], [0.786, 0.772, 2.352], [1.472, -2.807, -0.636], [-0.041, -3.254, -1.469], [1.488, -3.219, -2.361], [0.088, -0.976, 0.266], [-1.334, -0.633, -0.745], [-0.366, 1.574, -1.351], [1.856, 0.777, -0.821], [-0.469, 2.676, 0.842], [-2.575, 1.217, 1.265], [1.321, 1.045, 1.581]]}

Bonds of each atom but hydrogen, with their lengths:
C1: S2 1.799, H11 1.088, H12 1.089, H13 1.086
S2: C1 1.799, C3 1.811
C3: S2 1.811, C4 1.518, H14 1.092, H15 1.088
C4: C3 1.518, O5 1.427, C6 1.527, H16 1.093
O5: C4 1.427, H17 0.967
C6: C4 1.527, O7 1.397, C8 1.526, H18 1.097
O7: C6 1.397, H19 0.967
C8: C6 1.526, O9 1.204, O10 1.330
O9: C8 1.204
O10: C8 1.330, H20 0.977

Double bond: C8=O9

SMILES: CSC[C@H](O)[C@@H](O)C(=O)O

---

{"atoms": ["C", "C", "O", "C", "N", "C", "C", "C", "H", "H", "H", "H", "H", "H", "H", "H", "H"],
 "positions": [[-1.271, 1.088, 1.128], [-0.245, 0.823, 0.038], [0.547, 1.995, -0.059], [-0.947, 0.599, -1.252], [-1.478, 0.408, -2.262], [0.617, -0.374, 0.368], [0.216, -1.766, -0.013], [1.373, -1.103, -0.708], [-0.744, 1.255, 2.065], [-1.939, 0.235, 1.232], [-1.853, 1.974, 0.885], [1.291, 1.8, -0.636], [1.117, -0.251, 1.318], [0.425, -2.555, 0.693], [-0.69, -1.89, -0.589], [2.371, -1.44, -0.477], [1.212, -0.799, -1.733]]}

Bonds of each atom but hydrogen, with their lengths:
C1: C2 1.520, H9 1.088, H10 1.088, H11 1.088
C2: C1 1.520, O3 1.418, C4 1.486, C6 1.512
O3: C2 1.418, H12 0.962
C4: C2 1.486, N5 1.157
N5: C4 1.157
C6: C2 1.512, C7 1.498, C8 1.504, H13 1.081
C7: C6 1.498, C8 1.504, H14 1.079, H15 1.081
C8: C6 1.504, C7 1.504, H16 1.078, H17 1.081

Triple bond: C4#N5

SMILES: C[C@](O)(C#N)C1CC1

---

{"atoms": ["C", "C", "O", "N", "C", "N", "O", "C", "N", "C", "C", "H", "H", "H", "H", "H", "H", "H", "H", "H", "H", "H", "H", "H", "H", "H"],
 "positions": [[2.744, 2.001, 0.419], [1.925, 0.944, 1.11], [2.364, 0.306, 2.065], [0.688, 0.727, 0.618], [-0.121, -0.382, 1.084], [-0.56, -0.105, 2.433], [0.596, -1.599, 0.978], [-1.351, -0.479, 0.179], [-1.069, -0.211, -1.224], [-2.299, 0.117, -1.926], [-0.413, -1.336, -1.881], [2.151, 2.62, -0.25], [3.53, 1.507, -0.151], [3.218, 2.622, 1.173], [0.424, 1.082, -0.29], [0.26, 0.035, 3.012], [-1.034, -0.928, 2.786], [1.394, -1.468, 1.509], [-1.797, -1.473, 0.332], [-2.054, 0.273, 0.529], [-3.015, -0.718, -1.921], [-2.068, 0.358, -2.962], [-2.772, 0.982, -1.465], [0.508, -1.584, -1.365], [-0.191, -1.066, -2.911], [-1.056, -2.229, -1.885]]}

Bonds of each atom but hydrogen, with their lengths:
C1: C2 1.505, H12 1.087, H13 1.089, H14 1.086
C2: C1 1.505, O3 1.230, N4 1.349
O3: C2 1.230
N4: C2 1.349, C5 1.450, H15 1.010
C5: N4 1.450, N6 1.445, O7 1.416, C8 1.530
N6: C5 1.445, H16 1.014, H17 1.013
O7: C5 1.416, H18 0.967
C8: C5 1.530, N9 1.456, H19 1.100, H20 1.087
N9: C8 1.456, C10 1.454, C11 1.459
C10: N9 1.454, H21 1.100, H22 1.088, H23 1.088
C11: N9 1.459, H24 1.084, H25 1.088, H26 1.100

Double bond: C2=O3

SMILES: CC(=O)N[C@](N)(O)CN(C)C

---

{"atoms": ["C", "C", "C", "C", "O", "C", "N", "C", "C", "N", "H", "H", "H", "H", "H", "H", "H", "H"],
 "positions": [[0.399, 3.916, 1.293], [0.574, 2.649, 0.591], [0.708, 1.598, 0.018], [0.877, 0.338, -0.688], [0.04, -0.644, -0.051], [0.091, -1.866, -0.594], [0.851, -2.145, -1.568], [-0.857, -2.79, 0.137], [-2.255, -2.413, -0.082], [-3.36, -2.134, -0.268], [0.022, 4.681, 0.619], [1.342, 4.26, 1.713], [-0.314, 3.797, 2.107], [1.911, -0.005, -0.657], [0.588, 0.422, -1.735], [0.744, -3.115, -1.843], [-0.711, -3.813, -0.198], [-0.649, -2.738, 1.205]]}

Bonds of each atom but hydrogen, with their lengths:
C1: C2 1.459, H11 1.087, H12 1.088, H13 1.089
C2: C1 1.459, C3 1.205
C3: C2 1.205, C4 1.454
C4: C3 1.454, O5 1.439, H14 1.090, H15 1.089
O5: C4 1.439, C6 1.338
C6: O5 1.338, N7 1.267, C8 1.512
N7: C6 1.267, H16 1.014
C8: C6 1.512, C9 1.464, H17 1.086, H18 1.089
C9: C8 1.464, N10 1.155
N10: C9 1.155

Double bond: C6=N7
Triple bonds: C2#C3, C9#N10

SMILES: CC#CCOC(=N)CC#N